One bond to hydrogen stretched or pressed, calculated positions (pm) and forces (nN, ±0.014). Atoms in the order of the SMILES, hydrogens last

molecule          bond    relaxed length (pm)  length (pm)  force on H, away from its neighbour (nN)  energy above the relaxed shape (zJ)
COc1ccc(COCS)cc1  C1–H15  108.4                119.3        -4.353                                    26
N=C(CF)CCO        C3–H10  109.0                119.8        -4.203                                    25

# COc1ccc(COCS)cc1

atom x y z Fx Fy Fz
C1 222.3 -56.0 -386.5 0.527 0.881 -3.756
O2 123.0 34.8 -343.0 0.108 -0.037 -0.185
C3 87.2 28.4 -212.1 -0.039 0.006 0.062
C4 140.5 -61.1 -120.1 0.005 0.017 -0.037
C5 95.4 -58.2 12.0 -0.032 0.012 0.038
C6 -0.7 32.5 53.7 0.030 -0.023 0.008
C7 -47.3 35.8 195.8 0.054 -0.054 0.030
O8 -187.4 10.9 199.0 -0.035 -0.002 -0.001
C9 -240.9 17.9 327.6 -0.022 0.009 0.003
S10 -195.7 -120.0 437.7 0.000 0.014 0.003
C11 -53.3 121.8 -40.3 -0.042 0.022 -0.005
C12 -10.6 119.9 -171.6 0.041 -0.036 -0.023
H13 315.6 -41.6 -331.6 0.011 0.049 -0.150
H14 189.1 -159.3 -375.0 -0.003 0.014 -0.149
H15 240.3 -32.4 -502.0 -0.652 -0.879 4.213
H16 215.5 -133.0 -148.9 0.018 -0.019 -0.007
H17 136.6 -128.7 83.1 -0.006 0.004 -0.001
H18 -28.3 134.0 240.9 0.003 0.005 0.004
H19 5.3 -39.6 254.9 -0.027 0.042 -0.026
H20 -207.4 107.7 380.3 -0.007 -0.005 -0.003
H21 -348.9 20.3 316.9 0.033 -0.003 -0.002
H22 -267.9 -212.3 373.5 0.006 -0.008 -0.006
H23 -129.4 192.4 -9.6 0.026 -0.013 -0.011
H24 -51.0 188.2 -245.0 0.003 0.008 0.001

# N=C(CF)CCO

atom x y z Fx Fy Fz
N1 109.6 29.6 -105.3 -0.085 -0.001 -0.049
C2 66.4 -2.6 10.3 0.251 0.083 -0.037
C3 157.6 -52.1 119.7 3.520 1.127 -0.489
F4 117.0 -5.1 243.1 0.160 -0.034 -0.196
C5 -80.4 -0.2 40.7 -0.019 0.025 -0.003
C6 -164.4 55.1 -73.2 0.034 -0.029 -0.033
O7 -155.8 -23.9 -190.0 -0.009 0.031 0.036
H8 211.2 24.1 -109.9 0.017 0.005 0.037
H9 154.4 -161.2 123.3 0.126 0.059 0.011
H10 270.4 -16.7 100.1 -3.960 -1.222 0.698
H11 -112.0 -102.1 64.4 -0.015 -0.020 0.008
H12 -95.9 58.8 131.3 0.000 -0.003 0.014
H13 -269.1 55.9 -43.7 -0.012 -0.005 0.001
H14 -134.3 158.3 -93.8 0.001 -0.010 0.001
H15 -64.3 -15.6 -219.1 -0.006 -0.006 0.004